Calculated geometry (gas phase, Å, at the energy minimum)

C/C(=C/B(O)O)C(F)F, C4H7BF2O2:

16
C/C(=C/B(O)O)C(F)F
F 1.41 -1.59 -1.51
H -1.85 -1.39 -1.62
C -1.24 -0.49 -1.75
H -0.67 -0.62 -2.67
H 1.32 -1.32 0.46
H -1.90 0.37 -1.85
C -0.34 0.76 0.22
F -0.04 -2.61 -0.23
B 0.55 1.11 1.46
H -1.09 1.50 -0.05
O 1.53 0.28 1.91
H 1.97 0.65 2.68
C -0.32 -0.31 -0.59
C 0.65 -1.44 -0.38
H -0.35 2.82 1.79
O 0.36 2.27 2.14

Rotational constants (GHz): 2.613, 0.942, 0.794

C/C(=C\B(O)O)C(F)F, C4H7BF2O2:

16
C/C(=C\B(O)O)C(F)F
H -2.90 0.62 -1.64
F 2.82 -0.98 0.23
B -1.37 1.19 -0.62
O -1.86 2.46 -0.63
F 1.73 -1.20 2.11
H -1.31 3.09 -0.16
H 2.21 0.57 1.33
O -2.11 0.24 -1.27
H -0.06 -2.36 0.63
C 1.86 -0.41 1.00
H -0.90 -1.58 -0.73
H 0.78 -2.13 -0.89
C 0.05 -1.68 -0.22
H 0.52 1.68 0.52
C 0.56 -0.36 0.26
C -0.02 0.84 0.09

Rotational constants (GHz): 3.322, 0.752, 0.692

C/C(=C\B(O)O)[C@@H]1CO1, C5H9BO3:

18
C/C(=C\B(O)O)[C@@H]1CO1
O 0.16 -2.52 0.62
C 0.56 -2.52 -0.75
C -0.77 0.17 0.45
H -3.19 0.77 1.13
H 2.05 -1.57 0.54
O -2.83 1.61 0.84
H -0.22 -2.26 -1.45
C 0.50 -0.09 0.10
C 1.03 -1.48 0.17
B -1.53 1.53 0.43
H 2.35 0.95 0.30
H -1.56 3.42 0.08
H 1.22 -3.33 -1.03
O -0.94 2.69 0.02
H -1.33 -0.70 0.80
H 1.91 0.58 -1.35
H 1.08 1.89 -0.50
C 1.51 0.90 -0.39

Rotational constants (GHz): 2.977, 0.906, 0.731

C/C(=C\B(O)O)CO, C4H9BO3:

17
C/C(=C\B(O)O)CO
H 1.80 1.38 1.07
H -1.93 0.91 1.15
O 0.90 -3.02 -0.84
H 1.81 -2.86 -0.57
C -0.01 0.50 0.32
C 0.64 -0.62 -0.02
H -1.99 -0.09 -0.32
C 0.75 1.66 0.92
H -1.65 1.65 -0.41
H 1.01 2.64 -0.74
O 0.65 2.84 0.13
H 0.32 1.93 1.88
H 1.71 -0.61 0.18
O -1.23 -2.10 -0.97
B 0.08 -1.95 -0.62
C -1.48 0.74 0.16
H -1.39 -2.98 -1.32

Rotational constants (GHz): 4.198, 0.989, 0.844

C/C(=C\B(O)O)OC(F)(F)F, C4H6BF3O3:

17
C/C(=C\B(O)O)OC(F)(F)F
H -1.31 -0.40 -2.25
F 1.83 -2.22 -0.00
F 2.85 -0.33 -0.09
O -1.00 0.69 2.89
H 0.86 -0.41 1.20
O -2.21 1.24 0.98
F 2.94 -1.67 -1.76
O 1.08 -0.66 -1.41
C 0.02 0.02 0.66
H -1.78 0.91 -1.15
H -0.47 1.14 -2.33
C -0.95 0.43 -1.66
B -1.09 0.67 1.52
H -2.78 1.59 1.66
H -0.21 0.28 3.23
C 0.05 -0.06 -0.67
C 2.15 -1.21 -0.81

Rotational constants (GHz): 2.058, 0.588, 0.498